Calculated positions (Å) and forces (eV/Å, ±0.009), a distorted molecule. Atoms in the order of the SMILES, hydrogens last

# C=CC/C=C/C(=O)CCN

Energy above the relaxed shape: 3.317 eV

C1: at (-0.614, -3.992, 1.635); force (-1.246, 3.625, 0.912)
C2: at (-0.339, -2.683, 1.998); force (-0.783, -4.992, -2.529)
C3: at (-1.201, -1.573, 1.734); force (-1.897, -0.291, -1.651)
C4: at (-0.721, -0.652, 0.688); force (0.146, 0.435, 1.166)
C5: at (-0.416, 0.612, 0.958); force (0.030, 2.679, -0.833)
C6: at (0.107, 1.620, -0.117); force (0.551, 2.452, 6.413)
O7: at (0.351, 2.800, 0.435); force (-0.818, -4.502, -3.511)
C8: at (0.344, 1.167, -1.490); force (-4.544, 2.500, 0.928)
C9: at (0.773, 2.361, -2.326); force (5.896, -10.967, -2.708)
N10: at (2.141, 2.622, -2.162); force (-0.497, -2.753, 2.320)
H11: at (-1.618, -4.274, 1.378); force (-0.380, 0.181, -0.283)
H12: at (0.024, -4.791, 1.691); force (1.838, -1.470, 0.373)
H13: at (0.633, -2.422, 2.201); force (2.276, 0.422, 0.845)
H14: at (-2.228, -1.839, 1.480); force (0.004, -0.493, 0.001)
H15: at (-1.247, -1.118, 2.631); force (-0.467, 2.357, 2.890)
H16: at (-0.654, -1.079, -0.274); force (0.357, -0.232, -1.113)
H17: at (-0.633, 1.162, 1.937); force (0.561, -1.231, -1.311)
H18: at (-0.804, 0.855, -1.751); force (2.429, 0.708, 0.075)
H19: at (0.858, 0.277, -1.545); force (1.594, -1.656, -0.218)
H20: at (0.183, 3.026, -2.215); force (-7.464, 8.737, 1.349)
H21: at (0.575, 1.775, -3.221); force (0.426, 1.296, -1.384)
H22: at (2.548, 3.188, -2.780); force (1.578, 2.616, -3.019)
H23: at (2.286, 2.970, -1.256); force (0.414, 0.578, 1.290)

Bond to hydrogen, length, relaxed length, force on H away from its neighbour:
C1–H11 1.074 1.082 0.375
C1–H12 1.024 1.081 2.313
C2–H13 1.027 1.084 2.429
C3–H14 1.091 1.093 0.116
C3–H15 1.007 1.092 3.661
C4–H16 1.055 1.084 1.132
C5–H17 1.144 1.083 -1.821
C8–H18 1.218 1.093 -2.487
C8–H19 1.029 1.092 2.240
C9–H20 0.896 1.094 11.568
C9–H21 1.088 1.090 0.363
N10–H22 0.932 1.010 4.281
N10–H23 0.981 1.011 1.457